Distorted molecules: calculated positions (Å) and forces (eV/Å, ±0.009); atoms in the order of the SMILES, hydrogens last

# CN(CC(N)=O)C(=O)Cc1ccccc1

Energy above the relaxed shape: 1.621 eV

atom x y z Fx Fy Fz
C1 -1.732 0.916 -0.995 0.124 -0.305 1.246
N2 -0.973 1.587 0.077 0.364 0.313 -0.485
C3 -0.402 2.942 -0.284 -2.460 -1.923 -2.593
C4 0.861 2.748 -1.138 0.382 1.317 3.556
N5 1.934 2.542 -0.330 -3.316 -0.190 3.450
O6 0.921 2.980 -2.296 -0.179 -0.141 -2.723
C7 -0.456 0.974 1.210 -2.208 0.742 -1.709
O8 0.283 1.642 1.885 1.588 -0.027 1.630
C9 -1.047 -0.400 1.555 8.105 0.432 1.180
C10 -0.237 -1.461 0.762 -1.156 2.784 2.410
C11 1.143 -1.432 0.770 1.255 -0.890 -1.094
C12 1.840 -2.432 0.095 -0.675 0.304 -0.142
C13 1.174 -3.471 -0.590 -0.265 1.233 1.644
C14 -0.179 -3.556 -0.454 -1.632 3.095 0.995
C15 -0.913 -2.449 0.208 -0.853 -4.958 -2.205
H16 -2.674 1.452 -1.175 0.183 -0.358 0.125
H17 -1.868 -0.139 -0.694 -0.343 0.693 -0.327
H18 -1.159 0.900 -1.900 0.363 0.106 -0.588
H19 -0.332 3.513 0.594 0.636 0.668 1.047
H20 -1.164 3.429 -0.975 0.868 -0.618 0.884
H21 2.796 2.361 -0.654 3.321 -0.664 -1.647
H22 1.747 2.335 0.690 0.206 0.314 -1.828
H23 -0.836 -0.531 2.628 -0.178 -0.001 -0.393
H24 -1.989 -0.308 1.406 -6.255 -0.296 -1.239
H25 1.723 -0.638 1.187 -0.064 0.405 0.457
H26 2.904 -2.372 0.071 0.580 -0.054 -0.060
H27 1.725 -4.203 -1.075 0.872 -1.205 -0.899
H28 -0.796 -4.276 -0.900 -0.385 -1.177 -0.575
H29 -2.020 -2.576 0.294 1.122 0.403 -0.122

# C=C(C)C1=C[C@H](C=O)C1

Energy above the relaxed shape: 1.541 eV

atom x y z Fx Fy Fz
C1 -0.201 -0.148 2.571 -5.112 -2.313 -7.866
C2 0.538 0.071 1.462 0.185 -0.288 -0.111
C3 1.936 0.637 1.571 -0.691 0.545 -3.336
C4 0.073 -0.296 0.090 0.460 1.895 1.510
C5 0.593 -0.108 -1.135 2.691 0.256 -0.583
C6 -0.611 -0.549 -1.885 -1.175 0.361 0.998
C7 -1.298 0.541 -2.606 -0.196 -1.680 -4.946
O8 -1.577 0.398 -3.846 0.523 1.127 4.104
C9 -1.278 -0.676 -0.419 3.138 -4.604 -1.185
H10 -1.355 -0.534 2.346 3.204 0.869 1.031
H11 0.077 0.091 3.453 1.746 1.505 5.910
H12 2.059 1.634 1.024 -0.332 -1.345 0.625
H13 2.612 -0.071 1.096 0.245 0.061 -0.093
H14 2.236 0.768 2.538 0.628 0.334 2.578
H15 1.615 0.206 -1.546 -1.604 -0.477 0.823
H16 -0.548 -1.452 -2.477 -0.050 -0.080 -0.119
H17 -1.494 1.436 -2.032 -0.304 0.627 -0.002
H18 -1.429 -1.785 -0.218 -0.626 1.442 -0.111
H19 -2.048 -0.051 -0.243 -2.733 1.765 0.772

# COCC[C@H](O)[C@H](O)NC(C)=O

Energy above the relaxed shape: 11.155 eV

atom x y z Fx Fy Fz
C1 -0.917 3.330 -2.446 1.999 6.377 -14.044
O2 -0.701 2.791 -1.426 3.719 -11.627 13.302
C3 0.727 2.252 -1.351 -0.104 -2.779 -1.763
C4 1.035 1.385 -0.036 -1.046 0.172 -2.831
C5 0.025 -0.052 -0.213 7.301 4.556 6.329
O6 -1.151 0.231 0.087 -8.299 6.159 -1.496
C7 0.622 -0.942 0.792 0.957 1.914 6.292
O8 1.896 -1.276 0.495 -0.292 1.342 -5.398
N9 -0.320 -1.981 1.176 -5.351 15.244 -15.712
C10 -0.037 -2.818 1.904 -10.257 -10.796 5.668
C11 -1.295 -3.718 2.212 0.191 -1.944 -2.959
O12 0.863 -2.912 2.548 11.904 -1.528 6.866
H13 -0.765 2.946 -3.637 0.302 -0.533 2.840
H14 -1.811 3.705 -2.598 -4.856 1.803 0.122
H15 -0.236 4.136 -2.360 0.780 2.398 -1.889
H16 1.363 3.088 -1.485 0.509 1.229 0.298
H17 1.017 1.611 -2.449 -1.441 1.477 3.110
H18 2.008 0.873 -0.245 -0.327 1.236 0.659
H19 0.965 2.182 0.831 -0.005 -2.495 -1.133
H20 0.244 -0.378 -1.080 1.434 -2.199 -6.789
H21 -1.287 1.301 -0.500 -0.201 -4.201 2.175
H22 0.930 -0.357 1.945 -2.044 -0.790 -2.765
H23 2.113 -1.830 1.148 1.944 -3.444 3.873
H24 -1.257 -1.639 0.606 2.492 -2.332 2.571
H25 -0.828 -4.688 2.310 -0.192 -0.567 0.127
H26 -1.879 -3.581 3.062 -0.372 0.972 1.800
H27 -2.072 -3.824 1.378 1.256 0.355 0.747

# CC(=O)NC(=O)/C=C\[C@H](O)C(C)(C)C

Energy above the relaxed shape: 0.674 eV

atom x y z Fx Fy Fz
C1 1.481 4.235 0.000 0.756 -1.763 1.123
C2 0.413 4.199 -1.023 0.960 0.053 -0.232
O3 0.072 5.166 -1.647 -0.446 1.181 -0.344
N4 -0.168 3.008 -1.362 -0.814 -2.843 -0.272
C5 0.096 1.665 -0.918 0.329 0.896 0.972
O6 0.925 1.408 -0.055 -0.498 0.511 -0.818
C7 -0.777 0.632 -1.538 -0.143 4.740 -0.583
C8 -0.662 -0.625 -1.393 0.964 -4.847 0.976
C9 0.347 -1.399 -0.534 -2.414 -1.113 -0.304
O10 0.710 -2.484 -1.382 -0.133 0.257 -0.266
C11 -0.305 -1.953 0.799 0.477 1.692 -0.529
C12 -0.669 -0.734 1.678 3.099 -1.369 0.631
C13 -1.534 -2.743 0.512 -1.032 -1.754 -0.224
C14 0.712 -2.812 1.526 2.092 0.609 -2.484
H15 1.821 5.233 0.160 -0.047 0.654 0.056
H16 2.365 3.599 -0.261 -0.859 0.461 -0.126
H17 1.125 3.762 0.939 0.158 0.471 -0.479
H18 -0.864 3.107 -2.105 0.459 -0.005 0.471
H19 -1.534 1.029 -2.185 -0.331 0.072 -0.347
H20 -1.314 -1.290 -1.969 0.148 0.211 0.275
H21 1.169 -0.805 -0.274 1.207 0.838 0.262
H22 1.496 -2.860 -1.011 0.552 -0.388 0.122
H23 -1.354 -0.093 1.257 -1.576 1.344 -1.056
H24 -1.037 -1.131 2.594 -0.538 -0.131 0.891
H25 0.265 -0.166 1.924 -0.791 -0.337 -0.248
H26 -2.349 -2.144 0.109 -0.013 0.168 0.048
H27 -1.913 -3.230 1.440 0.230 0.385 -0.524
H28 -1.368 -3.575 -0.221 0.081 0.699 0.565
H29 0.363 -3.106 2.451 -0.762 -0.660 2.004
H30 1.684 -2.255 1.663 -0.928 -0.469 -0.027
H31 0.946 -3.717 0.923 -0.189 0.436 0.468